Geometry and vibrations, calculated (gas phase, Å, at the energy minimum)

COCC#CCF, C5H7FO:

14
C5H7FO
C -0.239 -0.730 -2.181
O 0.893 -1.213 -1.485
C 0.615 -1.465 -0.129
C 0.322 -0.251 0.644
C 0.068 0.748 1.271
C -0.207 1.959 2.032
F -1.570 2.180 2.136
H 0.055 -0.617 -3.219
H -0.566 0.235 -1.787
H -1.068 -1.440 -2.114
H -0.229 -2.156 -0.031
H 1.499 -1.950 0.280
H 0.233 2.825 1.542
H 0.194 1.876 3.041

Frequencies (harmonic, cm-1): 30, 76, 114, 148, 220, 278, 328, 394, 486, 592, 793, 946, 1027, 1034, 1048, 1150, 1170, 1188, 1226, 1276, 1320, 1393, 1410, 1478, 1489, 1500, 1507, 1518, 2310, 3005, 3006, 3070, 3072, 3110, 3118, 3150
Zero-point energy: 293.0 kJ/mol
Entropy at 298.15 K (vibrations below 60 cm^-1 counted as 60): 377.7 J/(mol K)
Rotational constants (GHz): 6.633, 1.015, 0.933

CC(=O)CC(=O)/C=C/CC#N, C8H9NO2:

20
C8H9NO2
C -1.796 -2.565 -0.203
C -1.177 -1.520 0.680
O -0.328 -1.773 1.504
C -1.667 -0.093 0.471
C -1.012 0.500 -0.769
O -1.590 0.481 -1.837
C 0.352 1.060 -0.672
C 1.121 0.950 0.415
C 2.532 1.455 0.521
C 3.002 2.136 -0.683
N 3.351 2.673 -1.645
H -1.242 -3.494 -0.126
H -1.831 -2.215 -1.235
H -2.828 -2.726 0.114
H -1.435 0.487 1.360
H -2.738 -0.092 0.284
H 0.713 1.535 -1.576
H 0.759 0.437 1.297
H 2.613 2.142 1.364
H 3.203 0.621 0.736

Frequencies (harmonic, cm-1): 32, 47, 72, 108, 122, 143, 162, 197, 223, 320, 354, 389, 477, 489, 530, 554, 641, 677, 780, 838, 863, 902, 918, 972, 1017, 1027, 1053, 1057, 1140, 1226, 1243, 1269, 1286, 1309, 1348, 1377, 1402, 1465, 1472, 1481, 1487, 1694, 1729, 1773, 2304, 3045, 3053, 3084, 3090, 3116, 3154, 3169, 3178, 3182
Zero-point energy: 407.0 kJ/mol
Entropy at 298.15 K (vibrations below 60 cm^-1 counted as 60): 455.2 J/(mol K)
Rotational constants (GHz): 2.005, 0.568, 0.483

CC(=O)CC(=O)/C=C\CC#N, C8H9NO2:

20
C8H9NO2
C 3.284 -0.224 -0.337
C 2.149 -1.193 -0.170
O 2.102 -2.012 0.719
C 1.004 -1.062 -1.169
C 0.001 -0.074 -0.598
O -0.049 1.073 -1.003
C -0.858 -0.583 0.491
C -1.922 0.071 0.974
C -2.410 1.416 0.504
C -3.792 1.658 0.920
N -4.884 1.828 1.256
H 3.956 -0.282 0.513
H 2.893 0.788 -0.452
H 3.825 -0.463 -1.254
H 1.355 -0.673 -2.121
H 0.544 -2.041 -1.285
H -0.598 -1.549 0.903
H -2.489 -0.392 1.771
H -1.778 2.206 0.913
H -2.332 1.508 -0.577

Frequencies (harmonic, cm-1): 14, 37, 49, 70, 122, 136, 158, 203, 280, 338, 356, 380, 446, 505, 544, 548, 639, 700, 768, 836, 851, 922, 930, 972, 1004, 1018, 1051, 1052, 1120, 1194, 1229, 1251, 1262, 1286, 1315, 1400, 1440, 1449, 1469, 1479, 1484, 1670, 1733, 1778, 2302, 3042, 3064, 3080, 3112, 3117, 3155, 3169, 3176, 3196
Zero-point energy: 406.1 kJ/mol
Entropy at 298.15 K (vibrations below 60 cm^-1 counted as 60): 458.7 J/(mol K)
Rotational constants (GHz): 3.224, 0.436, 0.410

Cc1cccc(C(=O)c2ncc(B(O)O)[nH]2)c1CCc1ncon1, C15H15BN4O4:

39
C15H15BN4O4
C 1.448 3.343 -1.456
C 1.613 1.983 -0.832
C 2.904 1.535 -0.554
C 3.134 0.317 0.067
C 2.057 -0.462 0.451
C 0.753 -0.047 0.165
C -0.361 -0.939 0.570
O -1.395 -1.066 -0.073
C -0.256 -1.729 1.821
N 0.643 -1.666 2.794
C 0.216 -2.569 3.719
C -0.953 -3.195 3.319
B -1.858 -4.279 3.954
O -2.945 -4.672 3.236
O -1.626 -4.845 5.171
N -1.224 -2.631 2.101
C 0.513 1.173 -0.505
C -0.888 1.622 -0.840
C -1.416 1.047 -2.169
C -0.872 1.740 -3.364
N -1.280 3.007 -3.749
C -0.558 3.206 -4.798
O 0.262 2.205 -5.110
N 0.040 1.216 -4.135
H 0.843 4.000 -0.829
H 0.967 3.294 -2.430
H 2.421 3.811 -1.587
H 3.743 2.163 -0.826
H 4.143 -0.012 0.270
H 2.217 -1.389 0.977
H 0.769 -2.723 4.631
H -3.461 -5.342 3.690
H -0.847 -4.510 5.614
H -2.014 -2.822 1.507
H -1.573 1.306 -0.057
H -0.930 2.710 -0.884
H -1.187 -0.012 -2.229
H -2.500 1.160 -2.190
H -0.541 4.070 -5.440

Frequencies (harmonic, cm-1): 7, 24, 29, 43, 55, 62, 73, 87, 110, 119, 128, 129, 175, 210, 230, 241, 251, 284, 342, 353, 362, 402, 431, 448, 464, 494, 498, 511, 544, 558, 584, 597, 625, 626, 643, 662, 669, 702, 727, 753, 756, 766, 777, 821, 835, 870, 888, 911, 923, 931, 948, 969, 975, 985, 994, 999, 1017, 1025, 1035, 1045, 1058, 1084, 1119, 1146, 1151, 1184, 1192, 1199, 1220, 1244, 1255, 1283, 1298, 1304, 1327, 1342, 1361, 1362, 1383, 1402, 1419, 1446, 1456, 1467, 1482, 1496, 1498, 1503, 1508, 1517, 1533, 1587, 1604, 1628, 1638, 1692, 3049, 3073, 3076, 3118, 3124, 3140, 3155, 3175, 3201, 3232, 3233, 3272, 3633, 3861, 3892
Zero-point energy: 785.6 kJ/mol
Entropy at 298.15 K (vibrations below 60 cm^-1 counted as 60): 644.1 J/(mol K)
Rotational constants (GHz): 0.558, 0.104, 0.092

CC(C)(C)[C@H]1c2nncnc2C[C@H]1CN, C11H18N4:

33
C11H18N4
C -1.831 0.591 -0.984
C -0.743 1.418 -0.298
C -1.406 2.251 0.805
C -0.112 2.382 -1.304
C 0.372 0.573 0.350
C -0.005 -0.542 1.297
N -1.128 -0.705 1.956
N -1.205 -1.784 2.770
C -0.153 -2.574 2.870
N 1.030 -2.473 2.222
C 1.071 -1.446 1.410
C 2.182 -1.043 0.495
C 1.473 -0.114 -0.518
C 1.002 -0.931 -1.720
N 0.196 -2.084 -1.324
H -1.461 0.057 -1.859
H -2.278 -0.120 -0.289
H -2.623 1.258 -1.328
H -1.885 1.612 1.544
H -0.669 2.877 1.311
H -2.161 2.908 0.369
H 0.648 3.001 -0.823
H 0.356 1.860 -2.138
H -0.876 3.045 -1.711
H 0.935 1.286 0.972
H -0.266 -3.409 3.548
H 2.935 -0.490 1.064
H 2.661 -1.905 0.035
H 2.159 0.646 -0.892
H 0.508 -0.279 -2.447
H 1.898 -1.319 -2.207
H -0.748 -1.806 -1.088
H 0.123 -2.741 -2.087

Frequencies (harmonic, cm-1): 81, 92, 122, 150, 158, 218, 230, 242, 258, 271, 288, 292, 308, 325, 340, 367, 395, 399, 455, 509, 520, 539, 588, 672, 740, 758, 793, 816, 844, 871, 892, 927, 935, 947, 954, 963, 966, 982, 1023, 1026, 1050, 1062, 1076, 1117, 1162, 1175, 1195, 1210, 1234, 1250, 1257, 1269, 1292, 1303, 1324, 1351, 1363, 1390, 1401, 1401, 1402, 1425, 1429, 1434, 1464, 1488, 1495, 1501, 1507, 1517, 1524, 1534, 1592, 1625, 1668, 2960, 3013, 3025, 3028, 3037, 3039, 3064, 3076, 3094, 3100, 3106, 3114, 3121, 3125, 3136, 3204, 3513, 3598
Zero-point energy: 754.2 kJ/mol
Entropy at 298.15 K (vibrations below 60 cm^-1 counted as 60): 480.2 J/(mol K)
Rotational constants (GHz): 0.914, 0.562, 0.442

CC(C)(C)[C@H]1c2nncnc2C[C@@H]1CN, C11H18N4:

33
C11H18N4
C -0.934 1.905 1.660
C -0.197 0.569 1.550
C 0.934 0.565 2.577
C -1.162 -0.574 1.861
C 0.389 0.442 0.120
C 1.196 -0.808 -0.110
N 2.397 -1.059 0.375
N 2.951 -2.241 0.047
C 2.270 -3.064 -0.736
N 1.060 -2.862 -1.295
C 0.534 -1.701 -0.966
C -0.768 -1.135 -1.426
C -0.671 0.352 -1.016
C -0.237 1.211 -2.199
N -1.212 1.135 -3.281
H -0.257 2.736 1.454
H -1.322 2.032 2.671
H -1.776 1.971 0.972
H 1.660 1.350 2.362
H 0.524 0.742 3.573
H 1.469 -0.382 2.589
H -2.025 -0.570 1.194
H -1.533 -0.476 2.881
H -0.669 -1.545 1.781
H 1.029 1.316 -0.033
H 2.761 -4.000 -0.958
H -0.917 -1.246 -2.499
H -1.589 -1.650 -0.925
H -1.640 0.714 -0.673
H 0.718 0.837 -2.579
H -0.059 2.231 -1.839
H -2.063 1.616 -3.021
H -0.861 1.589 -4.112

Frequencies (harmonic, cm-1): 50, 62, 84, 126, 145, 170, 223, 239, 256, 263, 277, 282, 305, 314, 328, 390, 396, 400, 422, 485, 529, 556, 599, 664, 719, 764, 793, 823, 847, 878, 901, 921, 945, 952, 958, 963, 966, 1007, 1019, 1028, 1050, 1062, 1097, 1109, 1146, 1172, 1194, 1199, 1227, 1255, 1260, 1274, 1285, 1298, 1328, 1335, 1356, 1375, 1395, 1404, 1408, 1425, 1434, 1438, 1477, 1487, 1489, 1493, 1513, 1514, 1514, 1522, 1586, 1609, 1661, 2985, 3026, 3028, 3030, 3034, 3045, 3056, 3078, 3101, 3101, 3104, 3107, 3110, 3116, 3131, 3204, 3508, 3596
Zero-point energy: 752.5 kJ/mol
Entropy at 298.15 K (vibrations below 60 cm^-1 counted as 60): 496.0 J/(mol K)
Rotational constants (GHz): 0.715, 0.598, 0.394